Distorted molecules, calculated positions (Å), relaxed positions (Å), forces (kcal/mol/Å, ±0.2) and work on the way back, half of force times distance (kcal/mol). Atoms in the order of the SMILES, hydrogens last

CN(C)CC(=N)[S@@](C)=O

C1: at (1.857, -0.791, 0.558); relaxed (1.857, -0.791, 0.558); force (-0.3, 0.1, 0.6); work (0.0)
N2: at (0.821, 0.223, 0.682); relaxed (0.821, 0.223, 0.682); force (0.8, 0.6, 0.9); work (0.0)
C3: at (1.287, 1.318, 1.515); relaxed (1.287, 1.318, 1.515); force (0.0, -0.4, -0.9); work (0.0)
C4: at (0.423, 0.710, -0.627); relaxed (0.423, 0.710, -0.627); force (-2.5, -3.8, 3.0); work (0.0)
C5: at (-0.372, -0.324, -1.367); relaxed (-0.372, -0.324, -1.367); force (-19.5, -17.9, -0.7); work (0.0)
N6: at (-0.382, -0.467, -2.616); relaxed (-0.382, -0.467, -2.616); force (4.5, 2.8, -11.2); work (0.0)
S7: at (-1.510, -1.555, -0.501); relaxed (-1.419, -1.467, -0.375); force (200.2, 186.7, 282.0); work (35.1)
C8: at (-2.502, -0.178, 0.265); relaxed (-2.502, -0.178, 0.265); force (-5.2, -15.8, -16.3); work (0.0)
O9: at (-2.176, -2.199, -1.425); relaxed (-2.176, -2.199, -1.425); force (-180.5, -155.5, -252.1); work (0.0)
H10: at (1.501, -1.622, -0.048); relaxed (1.501, -1.622, -0.048); force (-0.4, 0.0, -0.1); work (0.0)
H11: at (2.769, -0.389, 0.094); relaxed (2.769, -0.389, 0.094); force (0.3, 0.0, 0.1); work (0.0)
H12: at (2.107, -1.173, 1.547); relaxed (2.107, -1.173, 1.547); force (-0.1, 0.2, -0.5); work (0.0)
H13: at (1.554, 0.936, 2.497); relaxed (1.554, 0.936, 2.497); force (0.2, -0.1, 0.3); work (0.0)
H14: at (2.167, 1.822, 1.089); relaxed (2.167, 1.822, 1.089); force (0.0, 0.1, 0.0); work (0.0)
H15: at (0.493, 2.055, 1.636); relaxed (0.493, 2.055, 1.636); force (0.1, -0.1, -0.1); work (0.0)
H16: at (-0.217, 1.585, -0.487); relaxed (-0.217, 1.585, -0.487); force (-0.4, -0.2, -0.2); work (0.0)
H17: at (1.271, 1.020, -1.254); relaxed (1.271, 1.020, -1.254); force (0.1, -0.5, -0.5); work (0.0)
H18: at (-1.046, -1.218, -2.856); relaxed (-1.046, -1.218, -2.856); force (2.9, 3.5, -4.1); work (0.0)
H19: at (-2.914, 0.381, -0.573); relaxed (-2.914, 0.381, -0.573); force (-3.3, 4.1, 2.0); work (0.0)
H20: at (-1.927, 0.457, 0.935); relaxed (-1.927, 0.457, 0.935); force (5.5, -5.7, -3.3); work (0.0)
H21: at (-3.297, -0.680, 0.810); relaxed (-3.297, -0.680, 0.810); force (-2.3, 1.9, 1.1); work (0.0)

Sum of the work: 35.1 kcal/mol. Energy above the relaxed shape: 29.2 kcal/mol

N#Cc1ccc(/C=N/Cc2ccncc2)cc1

N1: at (2.078, -2.273, 6.323); relaxed (2.035, -2.218, 6.324); force (-47.4, 80.7, -190.3); work (3.1)
C2: at (1.784, -1.739, 5.178); relaxed (1.774, -1.684, 5.329); force (81.6, -156.1, 319.2); work (19.4)
C3: at (1.481, -1.001, 4.169); relaxed (1.447, -1.022, 4.100); force (-67.7, 89.8, -180.7); work (6.4)
C4: at (0.184, -1.178, 3.429); relaxed (0.211, -1.262, 3.488); force (51.2, -143.9, 252.1); work (14.2)
C5: at (-0.143, -0.626, 2.386); relaxed (-0.106, -0.621, 2.305); force (-43.7, 149.3, -210.9); work (8.1)
C6: at (0.711, 0.387, 1.732); relaxed (0.805, 0.264, 1.720); force (71.9, -72.0, 63.3); work (7.4)
C7: at (0.550, 0.897, 0.407); relaxed (0.490, 0.959, 0.464); force (-53.9, -0.7, 30.1); work (2.5)
N8: at (-0.603, 0.722, -0.124); relaxed (-0.607, 0.783, -0.152); force (1.1, 35.4, -41.9); work (1.7)
C9: at (-0.812, 1.560, -1.346); relaxed (-0.802, 1.536, -1.372); force (52.1, -67.9, -37.1); work (1.6)
C10: at (-1.173, 0.652, -2.595); relaxed (-1.100, 0.648, -2.554); force (60.5, 12.5, -11.7); work (1.9)
C11: at (-1.075, 1.331, -3.927); relaxed (-1.153, 1.196, -3.834); force (-63.7, -344.0, 125.2); work (31.5)
C12: at (-1.457, 0.421, -4.838); relaxed (-1.431, 0.370, -4.913); force (-12.4, -70.7, -187.4); work (8.7)
N13: at (-1.760, -1.021, -4.881); relaxed (-1.656, -0.943, -4.805); force (31.3, 105.8, 122.3); work (10.4)
C14: at (-1.638, -1.427, -3.500); relaxed (-1.605, -1.457, -3.576); force (-55.3, -164.7, -222.2); work (10.0)
C15: at (-1.249, -0.810, -2.481); relaxed (-1.333, -0.715, -2.430); force (23.3, 180.5, 129.9); work (10.9)
C16: at (2.012, 0.514, 2.360); relaxed (2.033, 0.497, 2.335); force (-31.7, 27.6, -62.8); work (0.2)
C17: at (2.366, -0.111, 3.524); relaxed (2.361, -0.143, 3.523); force (53.7, 1.1, 94.0); work (-0.2)
H18: at (-0.556, -1.901, 3.973); relaxed (-0.486, -1.946, 3.949); force (33.9, 28.6, -26.8); work (0.9)
H19: at (-1.091, -0.778, 1.907); relaxed (-1.056, -0.790, 1.818); force (-7.9, -4.8, -1.1); work (-0.1)
H20: at (1.278, 1.597, 0.096); relaxed (1.260, 1.643, 0.086); force (20.0, 15.0, -19.3); work (0.3)
H21: at (-1.685, 2.114, -1.270); relaxed (-1.657, 2.199, -1.216); force (-31.1, 37.2, 18.7); work (1.7)
H22: at (0.134, 2.167, -1.628); relaxed (0.064, 2.169, -1.609); force (-37.8, -15.3, 12.7); work (1.4)
H23: at (-0.980, 2.211, -3.890); relaxed (-0.976, 2.251, -3.993); force (34.7, 282.5, -14.9); work (6.5)
H24: at (-1.427, 0.686, -6.016); relaxed (-1.472, 0.778, -5.915); force (-4.7, 1.0, 64.4); work (3.4)
H25: at (-1.799, -2.546, -3.513); relaxed (-1.787, -2.521, -3.499); force (1.7, 28.8, 13.1); work (0.5)
H26: at (-1.246, -1.156, -1.467); relaxed (-1.303, -1.191, -1.461); force (4.6, -13.5, 2.4); work (0.1)
H27: at (2.749, 1.086, 1.767); relaxed (2.736, 1.183, 1.882); force (-7.7, -2.3, 17.9); work (1.0)
H28: at (3.361, 0.172, 4.216); relaxed (3.312, 0.035, 4.004); force (-56.6, -19.7, -58.2); work (8.9)

Sum of the work: 162.3 kcal/mol. Energy above the relaxed shape: 164.0 kcal/mol

CC(=O)N/C=C\C=C/C(F)(F)F

C1: at (-1.205, 3.706, -0.037); relaxed (-1.205, 3.706, -0.037); force (1.4, -3.1, 1.5); work (0.0)
C2: at (-1.481, 2.405, -0.745); relaxed (-1.481, 2.405, -0.745); force (-17.2, -3.2, -20.5); work (0.0)
O3: at (-2.276, 2.303, -1.653); relaxed (-2.276, 2.303, -1.653); force (5.7, 0.5, 6.6); work (0.0)
N4: at (-0.733, 1.332, -0.300); relaxed (-0.733, 1.332, -0.300); force (60.8, 48.9, 85.6); work (0.0)
C5: at (-0.624, 0.085, -0.634); relaxed (-0.840, 0.078, -0.876); force (-253.6, 123.5, -235.6); work (55.5)
C6: at (-0.152, -1.023, -0.518); relaxed (-0.152, -1.023, -0.518); force (125.7, -176.2, 74.3); work (0.0)
C7: at (0.827, -1.052, 0.546); relaxed (0.827, -1.052, 0.546); force (24.7, -34.1, 14.7); work (0.0)
C8: at (1.573, -2.073, 0.996); relaxed (1.573, -2.073, 0.996); force (2.1, 3.2, 3.5); work (0.0)
C9: at (1.593, -3.484, 0.517); relaxed (1.593, -3.484, 0.517); force (1.0, 2.2, 1.7); work (0.0)
F10: at (2.822, -3.820, 0.092); relaxed (2.822, -3.820, 0.092); force (-0.5, -0.5, -0.2); work (0.0)
F11: at (1.293, -4.326, 1.517); relaxed (1.293, -4.326, 1.517); force (0.0, -0.5, -0.5); work (0.0)
F12: at (0.749, -3.746, -0.483); relaxed (0.749, -3.746, -0.483); force (-0.8, 0.3, -0.8); work (0.0)
H13: at (-2.140, 4.246, 0.073); relaxed (-2.140, 4.246, 0.073); force (-0.3, -0.7, -0.6); work (0.0)
H14: at (-0.743, 3.568, 0.938); relaxed (-0.743, 3.568, 0.938); force (-0.1, -0.1, -0.5); work (0.0)
H15: at (-0.540, 4.303, -0.659); relaxed (-0.540, 4.303, -0.659); force (0.3, -0.3, -0.3); work (0.0)
H16: at (-0.102, 1.484, 0.464); relaxed (-0.102, 1.484, 0.464); force (0.4, 30.9, 11.6); work (0.0)
H17: at (-1.558, 0.053, -1.680); relaxed (-1.558, 0.053, -1.680); force (56.2, 0.9, 62.6); work (0.0)
H18: at (-0.357, -1.922, -1.072); relaxed (-0.357, -1.922, -1.072); force (-6.0, 8.2, -3.6); work (0.0)
H19: at (1.004, -0.119, 1.070); relaxed (1.004, -0.119, 1.070); force (0.0, 0.8, 0.3); work (0.0)
H20: at (2.266, -1.910, 1.810); relaxed (2.266, -1.910, 1.810); force (0.4, -0.9, 0.2); work (0.0)

Sum of the work: 55.5 kcal/mol. Energy above the relaxed shape: 65.7 kcal/mol

C/C=C\[C@@H]1C[C@H]1S

C1: at (-2.200, 0.174, 0.013); relaxed (-2.205, 0.209, 0.009); force (-43.2, 17.5, 0.9); work (0.4)
C2: at (-1.347, 1.104, -0.783); relaxed (-1.311, 1.086, -0.807); force (45.2, -27.2, 8.9); work (1.0)
C3: at (0.006, 1.122, -0.668); relaxed (0.016, 1.164, -0.677); force (-15.6, 58.3, -45.5); work (1.4)
C4: at (0.793, 0.406, 0.306); relaxed (0.801, 0.395, 0.327); force (26.2, -28.2, 38.2); work (0.7)
C5: at (2.231, -0.012, -0.014); relaxed (2.205, -0.031, 0.012); force (-53.6, -21.6, 44.9); work (1.5)
C6: at (1.097, -1.067, 0.061); relaxed (1.109, -1.060, 0.064); force (22.4, 31.2, -0.4); work (0.2)
S7: at (1.196, -2.210, 1.394); relaxed (1.180, -2.229, 1.401); force (-21.6, -7.0, 6.3); work (0.3)
H8: at (-2.770, -0.550, -0.624); relaxed (-2.734, -0.502, -0.629); force (12.8, 13.4, 10.0); work (0.5)
H9: at (-2.987, 0.812, 0.528); relaxed (-2.964, 0.800, 0.524); force (17.7, -21.1, -9.2); work (0.3)
H10: at (-1.650, -0.373, 0.769); relaxed (-1.646, -0.353, 0.754); force (2.7, -0.6, 0.6); work (0.0)
H11: at (-1.771, 1.706, -1.546); relaxed (-1.788, 1.699, -1.562); force (-12.5, 10.0, -9.2); work (0.1)
H12: at (0.570, 1.879, -1.327); relaxed (0.567, 1.833, -1.328); force (-20.5, -29.0, 22.1); work (0.7)
H13: at (0.601, 0.636, 1.376); relaxed (0.612, 0.628, 1.368); force (4.1, -3.2, -19.3); work (0.1)
H14: at (2.922, -0.052, 0.807); relaxed (2.925, -0.033, 0.816); force (4.6, 3.7, 2.0); work (0.1)
H15: at (2.594, 0.234, -0.948); relaxed (2.597, 0.218, -0.963); force (16.6, 8.6, -39.9); work (0.3)
H16: at (0.784, -1.451, -0.882); relaxed (0.773, -1.456, -0.884); force (-5.4, -6.1, -10.4); work (0.1)
H17: at (-0.162, -2.382, 1.545); relaxed (-0.140, -2.369, 1.579); force (20.1, 1.3, -0.3); work (0.2)

Sum of the work: 7.8 kcal/mol. Energy above the relaxed shape: 8.0 kcal/mol